Effects of one substituent, calculated (gas phase, 298.15 K, ±2 kJ/mol)

Deprotonation enthalpy

substituent: molecule; product; deprotonation enthalpy (kJ/mol)
- H: COC(=O)CNC(=O)c1ccccc1; COC(=O)C[N-]C(=O)c1ccccc1; 1461.5
- methylthio: COC(=O)C(NC(=O)c1ccccc1)SC; COC(=O)C([N-]C(=O)c1ccccc1)SC; 1433.4
- ethyl: CCC(NC(=O)c1ccccc1)C(=O)OC; CCC([N-]C(=O)c1ccccc1)C(=O)OC; 1458.9
- ethynyl: C#CC(NC(=O)c1ccccc1)C(=O)OC; C#CC([N-]C(=O)c1ccccc1)C(=O)OC; 1437.9
- methyl: COC(=O)C(C)NC(=O)c1ccccc1; COC(=O)C(C)[N-]C(=O)c1ccccc1; 1461.7
- hydroxymethyl: COC(=O)C(CO)NC(=O)c1ccccc1; COC(=O)C(CO)[N-]C(=O)c1ccccc1; 1429.2
- amino: COC(=O)C(N)NC(=O)c1ccccc1; COC(=O)C(N)[N-]C(=O)c1ccccc1; 1440.8
- cyano: COC(=O)C(C#N)NC(=O)c1ccccc1; COC(=O)C(C#N)[N-]C(=O)c1ccccc1; 1400.8
- dimethylamino: COC(=O)C(NC(=O)c1ccccc1)N(C)C; COC(=O)C([N-]C(=O)c1ccccc1)N(C)C; 1451.4
- aminomethyl: COC(=O)C(CN)NC(=O)c1ccccc1; COC(=O)C(CN)[N-]C(=O)c1ccccc1; 1453.8
- carbamoyl: COC(=O)C(NC(=O)c1ccccc1)C(N)=O; COC(=O)C([N-]C(=O)c1ccccc1)C(N)=O; 1422.8
- cyclopropyl: COC(=O)C(NC(=O)c1ccccc1)C1CC1; COC(=O)C([N-]C(=O)c1ccccc1)C1CC1; 1462.5
- carboxy: COC(=O)C(NC(=O)c1ccccc1)C(=O)O; COC(=O)C([N-]C(=O)c1ccccc1)C(=O)O; 1388.1
- vinyl: C=CC(NC(=O)c1ccccc1)C(=O)OC; C=CC([N-]C(=O)c1ccccc1)C(=O)OC; 1453.6
- methoxycarbonyl: COC(=O)C(NC(=O)c1ccccc1)C(=O)OC; COC(=O)C([N-]C(=O)c1ccccc1)C(=O)OC; 1442.4
- fluoro: COC(=O)C(F)NC(=O)c1ccccc1; COC(=O)C(F)[N-]C(=O)c1ccccc1; 1429.4
- acetoxy: COC(=O)C(NC(=O)c1ccccc1)OC(C)=O; COC(=O)C([N-]C(=O)c1ccccc1)OC(C)=O; 1427.5
- formyl: COC(=O)C(C=O)NC(=O)c1ccccc1; COC(=O)C(C=O)[N-]C(=O)c1ccccc1; 1430.5
- methylsulfonyl: COC(=O)C(NC(=O)c1ccccc1)S(C)(=O)=O; COC(=O)C([N-]C(=O)c1ccccc1)S(C)(=O)=O; 1405.6
- chloro: COC(=O)C(Cl)NC(=O)c1ccccc1; COC(=O)C(Cl)[N-]C(=O)c1ccccc1; 1420.4
- trifluoromethyl: COC(=O)C(NC(=O)c1ccccc1)C(F)(F)F; COC(=O)C([N-]C(=O)c1ccccc1)C(F)(F)F; 1415.9
- acetamido: COC(=O)C(NC(C)=O)NC(=O)c1ccccc1; COC(=O)C([N-]C(=O)c1ccccc1)NC(C)=O; 1428.9
- tert-butyl: COC(=O)C(NC(=O)c1ccccc1)C(C)(C)C; COC(=O)C([N-]C(=O)c1ccccc1)C(C)(C)C; 1450.4
- acetyl: COC(=O)C(NC(=O)c1ccccc1)C(C)=O; COC(=O)C([N-]C(=O)c1ccccc1)C(C)=O; 1433.3
- isopropyl: COC(=O)C(NC(=O)c1ccccc1)C(C)C; COC(=O)C([N-]C(=O)c1ccccc1)C(C)C; 1460.8
- nitro: COC(=O)C(NC(=O)c1ccccc1)[N+](=O)[O-]; COC(=O)C([N-]C(=O)c1ccccc1)[N+](=O)[O-]; 1402.8
- bromo: COC(=O)C(Br)NC(=O)c1ccccc1; COC(=O)C(Br)[N-]C(=O)c1ccccc1; 1426.4
- hydroxy: COC(=O)C(O)NC(=O)c1ccccc1; COC(=O)C(O)[N-]C(=O)c1ccccc1; 1423.7
- mercapto: COC(=O)C(S)NC(=O)c1ccccc1; COC(=O)C(S)[N-]C(=O)c1ccccc1; 1431.3
- methoxy: COC(=O)C(NC(=O)c1ccccc1)OC; COC(=O)C([N-]C(=O)c1ccccc1)OC; 1445.3

Hydrogenation of the C#C bond to C=C with [H][H]

substituent: molecule; product; reaction enthalpy (kJ/mol)
- dimethylamino: CN(C)CC#CCC=O; CN(C)CC=CCC=O; -170.0
- trifluoromethyl: O=CCC#CCC(F)(F)F; O=CCC=CCC(F)(F)F; -175.8
- aminomethyl: NCCC#CCC=O; NCCC=CCC=O; -165.5
- mercapto: O=CCC#CCS; O=CCC=CCS; -176.4
- methylsulfonyl: CS(=O)(=O)CC#CCC=O; CS(=O)(=O)CC=CCC=O; -177.1
- chloro: O=CCC#CCCl; O=CCC=CCCl; -179.5
- acetyl: CC(=O)CC#CCC=O; CC(=O)CC=CCC=O; -170.6
- hydroxy: O=CCC#CCO; O=CCC=CCO; -175.7
- carbamoyl: NC(=O)CC#CCC=O; NC(=O)CC=CCC=O; -163.4
- methylthio: CSCC#CCC=O; CSCC=CCC=O; -176.6
- acetoxy: CC(=O)OCC#CCC=O; CC(=O)OCC=CCC=O; -177.1
- isopropyl: CC(C)CC#CCC=O; CC(C)CC=CCC=O; -163.4
- acetamido: CC(=O)NCC#CCC=O; CC(=O)NCC=CCC=O; -175.4
- formyl: O=CCC#CCC=O; O=CCC=CCC=O; -171.6
- bromo: O=CCC#CCBr; O=CCC=CCBr; -178.9
- hydroxymethyl: O=CCC#CCCO; O=CCC=CCCO; -165.1
- methyl: CCC#CCC=O; CCC=CCC=O; -164.6
- phenyl: O=CCC#CCc1ccccc1; O=CCC=CCc1ccccc1; -171.5
- tert-butyl: CC(C)(C)CC#CCC=O; CC(C)(C)CC=CCC=O; -160.8
- nitro: O=CCC#CC[N+](=O)[O-]; O=CCC=CC[N+](=O)[O-]; -185.4
- cyano: N#CCC#CCC=O; N#CCC=CCC=O; -181.3
- methoxycarbonyl: COC(=O)CC#CCC=O; COC(=O)CC=CCC=O; -173.7
- vinyl: C=CCC#CCC=O; C=CCC=CCC=O; -165.3
- amino: NCC#CCC=O; NCC=CCC=O; -169.5
- fluoro: O=CCC#CCF; O=CCC=CCF; -177.4
- carboxy: O=CCC#CCC(=O)O; O=CCC=CCC(=O)O; -173.1
- cyclopropyl: O=CCC#CCC1CC1; O=CCC=CCC1CC1; -165.4
- ethyl: CCCC#CCC=O; CCCC=CCC=O; -163.9
- benzyl: O=CCC#CCCc1ccccc1; O=CCC=CCCc1ccccc1; -166.1
- H: CC#CCC=O; CC=CCC=O; -163.8
- methoxy: COCC#CCC=O; COCC=CCC=O; -173.8

Proton affinity

substituent: molecule; product; proton affinity (kJ/mol)
- dihydroxyboryl: O=C(B(O)O)C(=O)c1ccco1; O=C(C(=[OH+])B(O)O)c1ccco1; 818.2
- 4-methylphenyl: Cc1ccc(C(=O)C(=O)c2ccco2)cc1; Cc1ccc(C(=[OH+])C(=O)c2ccco2)cc1; 867.7
- cyclopropyl: O=C(C(=O)C1CC1)c1ccco1; O=C(C(=[OH+])C1CC1)c1ccco1; 848.5
- cyclobutyl: O=C(C(=O)C1CCC1)c1ccco1; O=C(C(=[OH+])C1CCC1)c1ccco1; 834.2
- cyano: N#CC(=O)C(=O)c1ccco1; N#CC(=[OH+])C(=O)c1ccco1; 746.4
- H: O=CC(=O)c1ccco1; O=C(C=[OH+])c1ccco1; 788.5